Conformers (calculated, gas phase, atoms numbered as in the SMILES, hydrogens last, ±0.4 kJ/mol)

O=C(O)/C=C/C=C\C=C\c1ccco1

| conformer | shape | energy above the lowest (kJ/mol) |
| --- | --- | --- |
| 1 | O1-C2-O3-H15 0°; O1-C2-C4-C5 0°; C4-C5-C6-C7 -180°; C6-C7-C8-C9 -180°; C8-C9-C10-C11 180° | 0.00 |
| 2 | O1-C2-O3-H15 0°; O1-C2-C4-C5 180°; C4-C5-C6-C7 -180°; C6-C7-C8-C9 180°; C8-C9-C10-C11 180° | 1.44 |
| 3 | O1-C2-O3-H15 0°; O1-C2-C4-C5 -1°; C4-C5-C6-C7 179°; C6-C7-C8-C9 -180°; C8-C9-C10-C11 0° | 4.71 |
| 4 | O1-C2-O3-H15 0°; O1-C2-C4-C5 180°; C4-C5-C6-C7 180°; C6-C7-C8-C9 -180°; C8-C9-C10-C11 0° | 6.74 |
| 5 | O1-C2-O3-H15 0°; O1-C2-C4-C5 1°; C4-C5-C6-C7 36°; C6-C7-C8-C9 -176°; C8-C9-C10-C11 180° | 14.46 |

Oc1cccc(C(F)(F)F)c1[C@H](F)c1ccccc1

| conformer | shape | energy above the lowest (kJ/mol) |
| --- | --- | --- |
| 1 | H20-O1-C2-C3 165°; C5-C6-C7-F8 3°; C6-C11-C12-F13 -134°; C11-C12-C14-C15 160° | 0.00 |
| 2 | H20-O1-C2-C3 165°; C5-C6-C7-F8 5°; C6-C11-C12-F13 -137°; C11-C12-C14-C15 179° | 0.15 |
| 3 | H20-O1-C2-C3 -4°; C5-C6-C7-F8 -21°; C6-C11-C12-F13 42°; C11-C12-C14-C15 -37° | 21.83 |
| 4 | H20-O1-C2-C3 149°; C5-C6-C7-F8 -130°; C6-C11-C12-F13 15°; C11-C12-C14-C15 -138° | 25.03 |

Cc1ccc(CN(C)C(=O)CC(C)(C)C)cc1

| conformer | shape | energy above the lowest (kJ/mol) |
| --- | --- | --- |
| 1 | C4-C5-C6-N7 73°; C5-C6-N7-C8 75°; C6-N7-C9-O10 -4°; N7-C9-C11-C12 -101°; C9-C11-C12-C13 60° | 0.00 |
| 2 | C4-C5-C6-N7 110°; C5-C6-N7-C8 -67°; C6-N7-C9-O10 5°; N7-C9-C11-C12 -177°; C9-C11-C12-C13 61° | 1.86 |
| 3 | C4-C5-C6-N7 164°; C5-C6-N7-C8 -79°; C6-N7-C9-O10 -170°; N7-C9-C11-C12 -176°; C9-C11-C12-C13 -63° | 2.21 |
| 4 | C4-C5-C6-N7 -57°; C5-C6-N7-C8 -73°; C6-N7-C9-O10 -3°; N7-C9-C11-C12 -170°; C9-C11-C12-C13 59° | 2.68 |
| 5 | C4-C5-C6-N7 -65°; C5-C6-N7-C8 -75°; C6-N7-C9-O10 -1°; N7-C9-C11-C12 -93°; C9-C11-C12-C13 -59° | 2.77 |

c1[nH]c(C2CC2)nc1C1CC1

| conformer | shape | energy above the lowest (kJ/mol) |
| --- | --- | --- |
| 1 | N2-C3-C4-C5 -147°; N7-C8-C9-C10 35° | 0.00 |
| 2 | N2-C3-C4-C5 141°; N7-C8-C9-C10 -164° | 6.63 |
| 3 | N2-C3-C4-C5 -35°; N7-C8-C9-C10 -145° | 15.72 |